A distorted molecule: calculated positions (Å), displacements from the relaxed shape (Å), forces (meV/Å, ±9) and work on the way back, half of force times distance (meV); atoms in the order of the SMILES, hydrogens last

**O=C1OC[C@H]1[N+](=O)[O-]**

O1: at (0.990, 1.202, 2.067); moved by (-0.017, 0.090, 0.149); force (-1425, -5916, -6047); work (705)
C2: at (0.777, 0.284, 1.118); moved by (0.012, -0.028, 0.033); force (986, 4681, 3956); work (-6)
O3: at (1.061, -1.036, 1.077); moved by (0.137, 0.003, -0.028); force (-1027, 1916, -1582); work (45)
C4: at (0.400, -0.998, -0.482); moved by (0.053, 0.189, -0.247); force (-6269, -6254, 6602); work (1572)
C5: at (0.108, 0.312, -0.440); moved by (-0.102, -0.011, -0.087); force (4910, 7034, -503); work (267)
N6: at (-1.203, 0.888, -0.428); moved by (-0.030, 0.026, 0.006); force (4144, 350, -1740); work (63)
O7: at (-1.222, 1.959, -0.945); moved by (0.093, 0.047, 0.090); force (-1407, 2454, -771); work (42)
O8: at (-2.009, 0.265, 0.108); moved by (0.041, 0.036, -0.022); force (-4998, -2384, 2487); work (173)
H9: at (1.089, -1.509, -0.926); moved by (0.027, 0.135, -0.016); force (3812, -2268, -3444); work (74)
H10: at (-0.629, -1.635, -0.244); moved by (-0.036, 0.089, -0.055); force (2678, 1197, -1007); work (-33)
H11: at (0.761, 0.910, -1.234); moved by (-0.056, 0.067, -0.151); force (-1403, -808, 2050); work (143)

Sum of the work: 3046 meV. Energy above the relaxed shape: 3331 meV